## Geometry (calculated, isolated molecules, Å, at the energy minimum)

### C(=N\c1cncnn1)/c1nc(OCc2nnno2)no1, C8H5N9O3

Rotational constants (GHz): 1.163, 0.114, 0.108

25
C(=N\c1cncnn1)/c1nc(OCc2nnno2)no1 C8H5N9O3
N -2.25 -0.10 0.36
C 0.05 0.48 0.44
N -5.79 -0.31 -0.37
H 4.15 -0.68 1.51
N 4.41 -1.65 -2.51
N 3.96 -0.60 -1.74
O 5.22 -1.92 -0.53
H -4.20 -1.63 -0.52
O 3.33 0.97 0.53
C 4.48 -0.83 -0.58
H -7.11 1.26 -0.07
C 4.35 -0.01 0.66
C 2.09 0.48 0.55
C -6.08 0.95 0.01
N 1.03 1.32 0.35
C -4.52 -0.63 -0.24
C -3.59 0.30 0.24
N -3.96 1.51 0.62
H -1.59 1.87 0.13
O 0.41 -0.78 0.68
H 5.27 0.53 0.84
C -1.37 0.82 0.30
N 5.14 -2.43 -1.87
N -5.24 1.85 0.50
N 1.80 -0.77 0.75

### C(=N/c1cnncn1)/c1ccc2c(n1)CCCN2, C12H12N6

Rotational constants (GHz): 0.730, 0.324, 0.243

30
C(=N/c1cnncn1)/c1ccc2c(n1)CCCN2 C12H12N6
H -0.34 3.75 -0.77
C 1.20 3.27 0.65
C -1.73 -2.59 -0.62
N -0.77 -3.47 -0.13
C -3.61 -1.41 -0.42
N -2.72 -2.23 0.16
C 2.06 -1.47 1.15
C -1.71 -2.20 -1.97
H -0.93 -2.54 -2.64
C 0.82 -1.70 0.54
H 2.88 2.36 1.54
H 2.65 -2.30 1.50
C -0.42 1.64 -0.31
N -3.59 -0.94 -1.66
C 0.35 2.93 -0.56
H 0.55 3.42 1.52
C 0.48 0.55 0.20
N 2.14 2.18 0.88
H 1.00 2.81 -1.43
C 2.51 -0.17 1.28
C 0.33 -3.08 0.37
H -0.92 1.28 -1.21
H -1.21 1.82 0.43
H -4.43 -1.07 0.19
N -2.61 -1.38 -2.47
H 1.01 -3.85 0.72
H 3.46 0.04 1.74
C 1.72 0.88 0.81
N 0.06 -0.70 0.08
H 1.77 4.18 0.48